**Computed electron affinities of radicals (gas phase, 298.15 K, ±0.6 kcal/mol)**

radical: anion; electron affinity (kcal/mol)
[CH2]C(=O)NCNS(=O)(=O)CCO: [CH2-]C(=O)NCNS(=O)(=O)CCO; 53.5
CC(=O)[N]CNS(=O)(=O)CCO: CC(=O)[N-]CNS(=O)(=O)CCO; 89.4
CC(=O)NC[N]S(=O)(=O)CCO: CC(=O)NC[N-]S(=O)(=O)CCO; 86.7
CC(=O)NCNS(=O)(=O)[CH]CO: CC(=O)NCNS(=O)(=O)[CH-]CO; 57.6
[CH2]C(=O)NCNS(=O)(=O)CCc1ccccc1: [CH2-]C(=O)NCNS(=O)(=O)CCc1ccccc1; 47.9
CC(=O)[N]CNS(=O)(=O)CCc1ccccc1: CC(=O)[N-]CNS(=O)(=O)CCc1ccccc1; 86.1
CC(=O)NC[N]S(=O)(=O)CCc1ccccc1: CC(=O)NC[N-]S(=O)(=O)CCc1ccccc1; 81.2
CC(=O)NCNS(=O)(=O)[CH]Cc1ccccc1: CC(=O)NCNS(=O)(=O)[CH-]Cc1ccccc1; 54.5